Bond dissociation enthalpy by substituent (computed, isolated molecules, 298.15 K, ±0.5 kcal/mol):

substituent: molecule, product, bond dissociation enthalpy (kcal/mol)
2-furyl: Cc1ccc(C=C=CCc2ccco2)cc1, Cc1ccc([C]=C=CCc2ccco2)cc1 + [H], 85.6
H: CC=C=Cc1ccc(C)cc1, CC=C=[C]c1ccc(C)cc1 + [H], 85.7
formyl: Cc1ccc(C=C=CCC=O)cc1, Cc1ccc([C]=C=CCC=O)cc1 + [H], 85.9
vinyl: C=CCC=C=Cc1ccc(C)cc1, C=CCC=C=[C]c1ccc(C)cc1 + [H], 86.0
fluoromethyl: Cc1ccc(C=C=CCCF)cc1, Cc1ccc([C]=C=CCCF)cc1 + [H], 86.1
fluoro: Cc1ccc(C=C=CCF)cc1, Cc1ccc([C]=C=CCF)cc1 + [H], 86.1
amino: Cc1ccc(C=C=CCN)cc1, Cc1ccc([C]=C=CCN)cc1 + [H], 86.6

amino: Nc1ccc(CO)[nH]1, Nc1c[c]c(CO)[nH]1 + [H], 118.9
aminomethyl: NCc1ccc(CO)[nH]1, NCc1c[c]c(CO)[nH]1 + [H], 119.1
ethyl: CCc1ccc(CO)[nH]1, CCc1c[c]c(CO)[nH]1 + [H], 119.2
mercapto: OCc1ccc(S)[nH]1, OCc1[c]cc(S)[nH]1 + [H], 119.2
hydroxy: OCc1ccc(O)[nH]1, OCc1[c]cc(O)[nH]1 + [H], 119.2
phenyl: OCc1ccc(-c2ccccc2)[nH]1, OCc1[c]cc(-c2ccccc2)[nH]1 + [H], 119.4
hydroxymethyl: OCc1ccc(CO)[nH]1, OCc1[c]cc(CO)[nH]1 + [H], 119.4
vinyl: C=Cc1ccc(CO)[nH]1, C=Cc1c[c]c(CO)[nH]1 + [H], 119.5
acetamido: CC(=O)Nc1ccc(CO)[nH]1, CC(=O)Nc1c[c]c(CO)[nH]1 + [H], 119.5
methoxycarbonyl: COC(=O)c1ccc(CO)[nH]1, COC(=O)c1c[c]c(CO)[nH]1 + [H], 119.5
methylsulfonyl: CS(=O)(=O)c1ccc(CO)[nH]1, CS(=O)(=O)c1c[c]c(CO)[nH]1 + [H], 119.7
nitro: O=[N+]([O-])c1ccc(CO)[nH]1, O=[N+]([O-])c1c[c]c(CO)[nH]1 + [H], 120.0

H: CS(=O)(=O)CC=O, [CH2]S(C)(=O)=O + [CH]=O, 83.8
phenyl: CS(=O)(=O)CC(=O)c1ccccc1, [CH2]S(C)(=O)=O + O=[C]c1ccccc1, 85.6
chloromethyl: CS(=O)(=O)CC(=O)CCl, [CH2]S(C)(=O)=O + O=[C]CCl, 85.6
4-methylphenyl: Cc1ccc(C(=O)CS(C)(=O)=O)cc1, Cc1ccc([C]=O)cc1 + [CH2]S(C)(=O)=O, 85.7
ethyl: CCC(=O)CS(C)(=O)=O, CC[C]=O + [CH2]S(C)(=O)=O, 86.3
carboxy: CS(=O)(=O)CC(=O)C(=O)O, [CH2]S(C)(=O)=O + O=[C]C(=O)O, 86.7
propargyl: C#CCC(=O)CS(C)(=O)=O, C#CC[C]=O + [CH2]S(C)(=O)=O, 87.1
2-oxopropyl: CC(=O)CC(=O)CS(C)(=O)=O, CC(=O)C[C]=O + [CH2]S(C)(=O)=O, 87.2
dimethylamino: CN(C)C(=O)CS(C)(=O)=O, CN(C)[C]=O + [CH2]S(C)(=O)=O, 88.4
acetoxy: CC(=O)OC(=O)CS(C)(=O)=O, CC(=O)O[C]=O + [CH2]S(C)(=O)=O, 90.2
fluoro: CS(=O)(=O)CC(=O)F, [CH2]S(C)(=O)=O + O=[C]F, 93.5
methoxy: COC(=O)CS(C)(=O)=O, CO[C]=O + [CH2]S(C)(=O)=O, 94.1